Bond lengths and angles of CC(=O)N/C=N\C(=O)CC(=O)O (computed, gas phase, atoms numbered as in the SMILES, hydrogens last):

| bond | length (Å) |
| --- | --- |
| C1-C2 | 1.501 |
| C2=O3 | 1.206 |
| C2-N4 | 1.399 |
| N4-C5 | 1.357 |
| C5=N6 | 1.292 |
| N6-C7 | 1.395 |
| C7=O8 | 1.221 |
| C7-C9 | 1.507 |
| C9-C10 | 1.507 |
| C10=O11 | 1.201 |
| C10-O12 | 1.346 |

| angle | value (degrees) |
| --- | --- |
| C1-C2-O3 | 124.6 |
| C1-C2-N4 | 113.5 |
| O3-C2-N4 | 121.8 |
| C2-N4-C5 | 122.0 |
| N4-C5-N6 | 127.3 |
| C5-N6-C7 | 118.9 |
| N6-C7-O8 | 126.6 |
| N6-C7-C9 | 112.3 |
| O8-C7-C9 | 121.2 |
| C7-C9-C10 | 109.9 |
| C9-C10-O11 | 125.4 |
| C9-C10-O12 | 111.3 |
| O11-C10-O12 | 123.3 |